**Bond dissociation enthalpy by substituent, calculated (isolated molecules, 298.15 K, machine-learned potential, ±3 kJ/mol)**

substituent: molecule | product | bond dissociation enthalpy (kJ/mol)
amino: CC(C)(C)C(N)NC(=O)c1ccccc1 | CC(C)(C)C(N)N[C]=O + [c]1ccccc1 | 423
cyclopropyl: CC(C)(C)C(NC(=O)c1ccccc1)C1CC1 | CC(C)(C)C(N[C]=O)C1CC1 + [c]1ccccc1 | 423
trifluoromethyl: CC(C)(C)C(NC(=O)c1ccccc1)C(F)(F)F | CC(C)(C)C(N[C]=O)C(F)(F)F + [c]1ccccc1 | 428
fluoro: CC(C)(C)C(F)NC(=O)c1ccccc1 | CC(C)(C)C(F)N[C]=O + [c]1ccccc1 | 426
hydroxy: CC(C)(C)C(O)NC(=O)c1ccccc1 | CC(C)(C)C(O)N[C]=O + [c]1ccccc1 | 430

cyclopropyl: NC(C(=O)OCBr)C1CC1 | N[C](C(=O)OCBr)C1CC1 + [H] | 322
hydroxy: NC(O)C(=O)OCBr | N[C](O)C(=O)OCBr + [H] | 329
chloro: NC(Cl)C(=O)OCBr | N[C](Cl)C(=O)OCBr + [H] | 348
aminomethyl: NCC(N)C(=O)OCBr | NC[C](N)C(=O)OCBr + [H] | 332
tert-butyl: CC(C)(C)C(N)C(=O)OCBr | CC(C)(C)[C](N)C(=O)OCBr + [H] | 334

formyl: CC(C)(C)c1ccc2cccc(C=O)c2c1 | CC(C)(C)c1c[c]c2cccc(C=O)c2c1 + [H] | 472
tert-butyl: CC(C)(C)c1ccc2cccc(C(C)(C)C)c2c1 | CC(C)(C)c1c[c]c2cccc(C(C)(C)C)c2c1 + [H] | 471
mercapto: CC(C)(C)c1ccc2cccc(S)c2c1 | CC(C)(C)c1c[c]c2cccc(S)c2c1 + [H] | 472
hydroxymethyl: CC(C)(C)c1ccc2cccc(CO)c2c1 | CC(C)(C)c1c[c]c2cccc(CO)c2c1 + [H] | 471
trifluoromethyl: CC(C)(C)c1ccc2cccc(C(F)(F)F)c2c1 | CC(C)(C)c1c[c]c2cccc(C(F)(F)F)c2c1 + [H] | 473